# Geometry, calculated (isolated molecules, Å, at the energy minimum)

12
C3H4F3NO
H 0.174 0.576 2.074
N 0.176 1.355 1.427
C 0.520 -1.283 -0.436
O -0.264 1.890 -0.732
H -1.263 -0.839 0.590
H 0.060 2.725 -0.372
C -0.650 -0.368 -0.175
F 1.242 -1.493 0.671
F 1.343 -0.794 -1.363
F 0.093 -2.476 -0.863
H -1.222 -0.293 -1.096
C -0.210 1.000 0.277
SMILES: N=C(O)CC(F)(F)F